## Enthalpies of isomers of C7H9NO2 (computed, isolated molecules, 298.15 K, machine-learned potential, ±0.009 eV)

{"isomer": "N#C[C@@H](C=O)/C=C\\CCO", "delta_h_relative_to_the_lowest_isomer_listed_ev": 0.000}
{"isomer": "N#C[C@@H](C=O)/C=C/CCO", "delta_h_relative_to_the_lowest_isomer_listed_ev": 0.009}